A relaxed molecule: computed positions (Å); atoms in the order of the SMILES, hydrogens last

## CC#CCC(=O)SCC1CCC1

Bonds of each atom but hydrogen, with their lengths:
C1: C2 1.45, H13 1.09, H14 1.09, H15 1.09
C2: C1 1.45, C3 1.21
C3: C2 1.21, C4 1.46
C4: C3 1.46, C5 1.52, H16 1.09, H17 1.09
C5: C4 1.52, O6 1.20, S7 1.78
O6: C5 1.20
S7: C5 1.78, C8 1.81
C8: S7 1.81, C9 1.50, H18 1.09, H19 1.09
C9: C8 1.50, C10 1.54, C12 1.54, H20 1.09
C10: C9 1.54, C11 1.54, H21 1.10, H22 1.09
C11: C10 1.54, C12 1.55, H23 1.09, H24 1.08
C12: C9 1.54, C11 1.55, H25 1.09, H26 1.08

Double bond: C5=O6
Triple bond: C2#C3

atom	x (Å)	y (Å)	z (Å)
C1	4.86	-2.87	0.93
C2	3.42	-2.70	1.04
C3	2.22	-2.57	1.12
C4	0.78	-2.37	1.20
C5	0.33	-1.31	0.21
O6	-0.05	-1.56	-0.90
S7	0.43	0.34	0.87
C8	-0.15	1.26	-0.58
C9	-1.65	1.28	-0.69
C10	-2.28	2.21	-1.75
C11	-3.42	2.50	-0.75
C12	-2.47	2.03	0.38
H13	5.25	-2.32	0.07
H14	5.36	-2.49	1.82
H15	5.13	-3.92	0.82
H16	0.50	-2.08	2.21
H17	0.25	-3.29	0.94
H18	0.31	0.80	-1.46
H19	0.25	2.27	-0.45
H20	-2.03	0.27	-0.82
H21	-1.66	3.10	-1.91
H22	-2.54	1.78	-2.72
H23	-4.25	1.81	-0.88
H24	-3.81	3.51	-0.70
H25	-1.90	2.87	0.78
H26	-2.89	1.46	1.20